## Electron affinities of radicals (computed, gas phase, 298.15 K, machine-learned potential, ±2 kJ/mol)

radical,anion,electron affinity (kJ/mol)
[NH]CC(=O)c1cccc(F)c1,[NH-]CC(=O)c1cccc(F)c1,160
N[CH]C(=O)c1cccc(F)c1,N[CH-]C(=O)c1cccc(F)c1,148
[NH]CC(=O)c1cccc(N)c1,[NH-]CC(=O)c1cccc(N)c1,138
N[CH]C(=O)c1cccc(N)c1,N[CH-]C(=O)c1cccc(N)c1,128
[NH]c1cccc(C(=O)CN)c1,[NH-]c1cccc(C(=O)CN)c1,196